# Electron affinities of radicals (calculated, isolated molecules, 298.15 K, ±0.5 kcal/mol)

radical,anion,electron affinity (kcal/mol)
[CH2]C(=O)OCC=CCC,[CH2-]C(=O)OCC=CCC,40.9